Computed reaction enthalpies from bond strengths (isolated molecules, 298.15 K, bond dissociation enthalpies in kJ/mol, ±2 kJ/mol)

BrCCCc1ccco1 + C -> Cc1ccco1 + CCCBr; broken C-C in BrCCCc1ccco1 474.8, C-H in C 438.0; formed C-C in Cc1ccco1 472.5, C-H in CCCBr 425.9; ΔH 912.8 - 898.4 = 14.4 kJ/mol

C=CCCC(C=C)CN + N -> C=CCN + C=CC(C)CN; broken C-C in C=CCCC(C=C)CN 313.7, N-H in N 448.6; formed C-N in C=CCN 297.2, C-H in C=CC(C)CN 426.1; ΔH 762.3 - 723.3 = 39.0 kJ/mol

CCC(COC)C(=O)NCS + Cl -> CCC(Cl)C(=O)NCS + COC; broken C-C in CCC(COC)C(=O)NCS 340.8, Cl-H in Cl 431.1; formed C-Cl in CCC(Cl)C(=O)NCS 331.1, C-H in COC 402.0; ΔH 771.9 - 733.1 = 38.8 kJ/mol

COc1cc([N+](=O)[O-])no1 + F -> O=[N+]([O-])c1cc(F)on1 + CO; broken C-O in COc1cc([N+](=O)[O-])no1 465.7, F-H in F 570.3; formed C-F in O=[N+]([O-])c1cc(F)on1 541.4, O-H in CO 438.1; ΔH 1036.0 - 979.5 = 56.5 kJ/mol

CC(C)(C)CC#CCN + Br -> CC(C)(C)CBr + C#CCN; broken C-C in CC(C)(C)CC#CCN 525.4, Br-H in Br 364.7; formed C-Br in CC(C)(C)CBr 302.6, C-H in C#CCN 555.7; ΔH 890.1 - 858.3 = 31.8 kJ/mol

C=C(OC(C)=O)C1CC1 + Br -> C=C(Br)OC(C)=O + C1CC1; broken C-C in C=C(OC(C)=O)C1CC1 468.3, Br-H in Br 364.7; formed C-Br in C=C(Br)OC(C)=O 327.4, C-H in C1CC1 454.7; ΔH 833.0 - 782.1 = 50.9 kJ/mol